**Conformers of C=C[C@H]1CCN(CC)C(=O)C1 (calculated, isolated molecules, atoms numbered as in the SMILES, hydrogens last, from a machine-learned potential, ±0.4 kJ/mol)**

conformer,shape,energy above the lowest (kJ/mol)
1,C1-C2-C3-C4 121°; C5-N6-C7-C8 -81°,0.00
2,C1-C2-C3-C4 121°; C5-N6-C7-C8 92°,0.09
3,C1-C2-C3-C4 -124°; C5-N6-C7-C8 91°,1.31
4,C1-C2-C3-C4 -2°; C5-N6-C7-C8 -82°,1.43
5,C1-C2-C3-C4 118°; C5-N6-C7-C8 73°,12.09